Distorted molecules, calculated positions (Å) and forces (eV/Å, ±0.009). Atoms in the order of the SMILES, hydrogens last

CC[C@H](C#N)C(C)C:

Energy above the relaxed shape: 0.279 eV

atom x y z Fx Fy Fz
C1 0.874 -2.623 0.364 0.757 -2.123 0.522
C2 0.430 -1.495 -0.458 0.717 2.635 0.438
C3 0.324 -0.191 0.398 0.483 -0.049 -0.151
C4 -0.724 -0.368 1.389 -3.257 -0.201 2.958
N5 -1.616 -0.479 2.178 2.914 0.297 -2.578
C6 0.095 1.097 -0.409 -0.852 0.221 -0.064
C7 -1.224 1.053 -1.180 0.795 0.618 -1.239
C8 0.128 2.344 0.489 0.411 0.437 -0.551
H9 0.938 -3.539 -0.239 0.094 0.209 0.075
H10 1.868 -2.487 0.823 -0.421 0.159 -0.222
H11 0.177 -2.881 1.162 -0.061 0.277 0.065
H12 1.141 -1.217 -1.231 0.160 -0.343 -0.264
H13 -0.512 -1.640 -0.915 -0.974 -0.411 -0.497
H14 1.262 -0.026 0.953 -0.166 -0.339 -0.118
H15 0.893 1.149 -1.147 0.263 0.066 0.072
H16 -1.345 1.980 -1.772 0.011 -0.286 0.475
H17 -1.246 0.263 -1.931 0.004 -0.206 0.192
H18 -2.053 0.949 -0.525 -0.794 -0.101 0.581
H19 1.083 2.408 1.011 -0.012 -0.072 0.178
H20 0.070 3.272 -0.122 -0.143 -0.646 0.299
H21 -0.678 2.366 1.227 0.073 -0.144 -0.171

CC(C)C/C(O)=C/C1CC1:

Energy above the relaxed shape: 0.337 eV

atom x y z Fx Fy Fz
C1 2.914 -1.400 1.488 0.445 -1.477 -0.391
C2 1.857 -0.452 0.992 -0.770 0.497 0.947
C3 0.753 -0.260 2.073 1.922 0.115 0.493
C4 1.257 -0.977 -0.293 -0.006 2.695 -1.125
C5 0.246 -0.030 -0.925 -1.293 -0.957 0.666
O6 0.721 1.209 -1.146 1.092 0.202 0.051
C7 -1.056 -0.337 -1.166 1.697 -1.109 0.592
C8 -2.001 0.593 -1.738 -1.048 0.394 -0.946
C9 -3.331 0.806 -1.046 -1.150 0.771 -2.264
C10 -2.290 1.882 -1.046 -0.141 1.128 0.768
H11 3.716 -1.550 0.744 -0.318 0.158 0.169
H12 2.510 -2.427 1.689 0.124 0.857 -0.110
H13 3.395 -1.065 2.390 0.073 0.236 0.435
H14 2.318 0.527 0.823 -0.093 -0.157 -0.160
H15 1.221 0.097 3.019 -0.275 -0.294 -0.576
H16 0.024 0.460 1.802 -0.702 0.626 -0.459
H17 0.271 -1.195 2.279 -0.351 -0.597 0.115
H18 0.804 -1.901 -0.154 -0.827 -1.745 0.290
H19 2.032 -1.065 -1.037 0.551 -0.319 -0.244
H20 0.018 1.758 -1.482 -0.430 0.204 -0.166
H21 -1.375 -1.353 -0.938 0.055 0.189 -0.084
H22 -2.066 0.646 -2.828 0.071 -0.072 0.266
H23 -4.250 0.958 -1.702 1.459 -0.238 0.995
H24 -3.511 0.272 -0.160 -0.103 -0.532 1.000
H25 -2.473 2.804 -1.598 0.002 -0.418 -0.050
H26 -1.808 2.069 -0.088 0.017 -0.159 -0.211

O=[N+]([O-])[C@H](Cl)CCc1ccc(F)cc1:

Energy above the relaxed shape: 9.615 eV

atom x y z Fx Fy Fz
O1 -1.452 2.043 1.588 2.629 -0.928 2.726
N2 -0.440 1.769 2.343 2.284 5.722 -2.046
O3 0.360 2.694 2.843 -3.083 -2.930 -1.180
C4 0.146 0.400 2.286 -4.657 -1.004 -4.025
Cl5 0.026 -0.186 3.805 0.718 -1.695 3.794
C6 1.442 0.215 1.465 -0.766 7.484 4.294
C7 1.246 0.760 0.125 1.268 2.893 -1.111
C8 0.437 -0.092 -0.728 -5.150 3.221 -0.899
C9 0.865 -1.311 -1.094 -15.851 1.257 -6.560
C10 -0.108 -2.061 -2.114 5.290 1.083 2.929
C11 -1.305 -1.360 -2.459 5.536 -17.370 -4.104
F12 -2.190 -2.380 -3.001 0.594 2.275 -0.193
C13 -1.716 -0.334 -2.018 5.616 9.322 8.277
C14 -0.958 0.494 -1.145 8.954 -18.251 -4.556
H15 -0.883 0.048 1.780 2.782 -0.556 0.178
H16 2.195 0.945 2.123 -1.379 -2.163 -1.779
H17 1.754 -0.712 1.370 1.313 -4.568 0.457
H18 0.958 1.832 0.067 -0.674 -0.640 0.607
H19 2.235 0.941 -0.269 0.654 -0.689 -0.562
H20 1.711 -1.481 -0.933 12.552 -3.798 2.319
H21 0.520 -3.046 -2.382 -2.810 2.025 -0.181
H22 -2.503 0.016 -2.241 -10.763 4.260 -3.008
H23 -1.228 1.268 -0.925 -5.058 15.051 4.620

C#CC[C@H]1C=CCC[C@H]1NC(C)=O:

Energy above the relaxed shape: 0.936 eV

atom x y z Fx Fy Fz
C1 -2.831 2.310 2.391 0.006 -0.003 -0.007
C2 -1.905 1.985 1.690 -0.030 0.011 0.029
C3 -0.782 1.553 0.862 0.023 -0.005 -0.003
C4 -0.368 0.105 1.165 -0.025 0.004 -0.009
C5 -1.459 -0.867 0.804 0.072 0.097 0.040
C6 -1.227 -2.075 0.284 0.163 -0.189 -0.346
C7 0.150 -2.619 0.033 0.375 -0.108 -3.080
C8 1.229 -1.748 0.673 0.014 0.018 -0.387
C9 0.944 -0.265 0.463 0.005 0.047 -0.060
N10 0.909 0.044 -0.956 0.000 0.042 0.040
C11 1.493 1.157 -1.477 0.002 -0.009 -0.001
C12 1.287 1.359 -2.958 -0.018 -0.026 -0.023
O13 2.132 1.946 -0.803 0.008 0.006 0.013
H14 -3.642 2.612 3.006 0.013 -0.005 -0.012
H15 0.070 2.215 1.021 -0.008 -0.007 0.001
H16 -1.058 1.642 -0.190 0.004 0.000 -0.006
H17 -0.184 0.044 2.243 -0.006 -0.008 -0.009
H18 -2.478 -0.545 0.980 -0.002 -0.018 0.025
H19 -2.068 -2.710 0.028 0.040 0.002 0.006
H20 0.372 -2.735 -1.369 -0.654 0.288 4.097
H21 0.218 -3.637 0.418 0.056 -0.029 -0.376
H22 1.252 -1.935 1.748 -0.061 -0.063 0.022
H23 2.212 -1.997 0.273 0.003 -0.012 0.015
H24 1.751 0.341 0.870 -0.002 -0.005 0.005
H25 0.317 -0.506 -1.554 0.014 -0.049 0.003
H26 0.595 2.187 -3.101 -0.001 0.009 0.003
H27 2.236 1.638 -3.407 0.005 0.000 0.008
H28 0.892 0.477 -3.459 0.005 0.014 0.014